Conformers of COC(=O)CC(=O)NCSC, calculated (gas phase, atoms numbered as in the SMILES, hydrogens last, ±0.1 kcal/mol)

| conformer | shape | ΔE (kcal/mol) |
| --- | --- | --- |
| 1 | C1-O2-C3-O4 1°; O2-C3-C5-C6 -142°; C3-C5-C6-O7 150°; C5-C6-N8-C9 178°; C6-N8-C9-S10 -103°; hydrogen bond N8-H···O4 1.98 Å | 0.00 |
| 2 | C1-O2-C3-O4 -1°; O2-C3-C5-C6 145°; C3-C5-C6-O7 -158°; C5-C6-N8-C9 176°; C6-N8-C9-S10 -104°; hydrogen bond N8-H···O4 1.98 Å | 0.12 |
| 3 | C1-O2-C3-O4 1°; O2-C3-C5-C6 -152°; C3-C5-C6-O7 164°; C5-C6-N8-C9 -176°; C6-N8-C9-S10 105°; hydrogen bond N8-H···O4 1.96 Å | 0.15 |
| 4 | C1-O2-C3-O4 1°; O2-C3-C5-C6 -160°; C3-C5-C6-O7 169°; C5-C6-N8-C9 -177°; C6-N8-C9-S10 104°; hydrogen bond N8-H···O4 1.94 Å | 0.19 |